## Calculated conformers (gas phase, atoms numbered as in the SMILES, hydrogens last, from a machine-learned potential, ±0.4 kJ/mol)

### CP(C)[C@H]1C[C@@H]1CO

conformer: shape, energy above the lowest (kJ/mol)
- 1: C1-P2-C4-C5 95°; C5-C6-C7-O8 -151°; C6-C7-O8-H21 52°, 0.00
- 2: C1-P2-C4-C5 95°; C5-C6-C7-O8 84°; C6-C7-O8-H21 -51°, 1.05
- 3: C1-P2-C4-C5 100°; C5-C6-C7-O8 -148°; C6-C7-O8-H21 -173°, 3.13
- 4: C1-P2-C4-C5 -163°; C5-C6-C7-O8 -146°; C6-C7-O8-H21 -64°, 3.40
- 5: C1-P2-C4-C5 93°; C5-C6-C7-O8 78°; C6-C7-O8-H21 60°, 4.86

### c1ccc(Cc2ccncc2C2CC2)cc1

- 1: C3-C4-C5-C6 -45°; C4-C5-C6-C7 113°; C10-C11-C12-C13 108°, 0.00
- 2: C3-C4-C5-C6 136°; C4-C5-C6-C7 103°; C10-C11-C12-C13 -25°, 2.04
- 3: C3-C4-C5-C6 88°; C4-C5-C6-C7 2°; C10-C11-C12-C13 -32°, 3.09

### CN(C)[C@H]1C=C(c2ccc([N+](=O)[O-])cc2)C1

- 1: C1-N2-C4-C5 -172°; C5-C6-C7-C8 179°; C9-C10-N11-O12 0°, 0.00
- 2: C1-N2-C4-C5 -50°; C5-C6-C7-C8 179°; C9-C10-N11-O12 -179°, 1.36
- 3: C1-N2-C4-C5 83°; C5-C6-C7-C8 -178°; C9-C10-N11-O12 180°, 3.64

### O=C(COc1ccccn1)N(/C=N/O)c1csnc1OC(F)(F)F

- 1: O1-C2-C3-O4 159°; C2-C3-O4-C5 -66°; C3-O4-C5-C6 -175°; O1-C2-N11-C12 -6°; C2-N11-C12-N13 -179°, 0.00
- 2: O1-C2-C3-O4 1°; C2-C3-O4-C5 179°; C3-O4-C5-C6 -179°; O1-C2-N11-C12 -5°; C2-N11-C12-N13 -177°, 11.07
- 3: O1-C2-C3-O4 -8°; C2-C3-O4-C5 -72°; C3-O4-C5-C6 176°; O1-C2-N11-C12 -173°; C2-N11-C12-N13 171°, 12.50
- 4: O1-C2-C3-O4 -43°; C2-C3-O4-C5 -66°; C3-O4-C5-C6 177°; O1-C2-N11-C12 158°; C2-N11-C12-N13 177°, 15.22
- 5: O1-C2-C3-O4 43°; C2-C3-O4-C5 67°; C3-O4-C5-C6 -178°; O1-C2-N11-C12 -158°; C2-N11-C12-N13 -177°, 20.57